Bond dissociation enthalpy by substituent, computed (gas phase, 298.15 K, ±3 kJ/mol)

substituent: molecule, product, bond dissociation enthalpy (kJ/mol)
dihydroxyboryl: CBB(O)O, [CH2]BB(O)O + [H], 392
methylsulfonyl: CBS(C)(=O)=O, [CH2]BS(C)(=O)=O + [H], 397
cyanomethyl: CBCC#N, [CH2]BCC#N + [H], 397
4-aminophenyl: CBc1ccc(N)cc1, [CH2]Bc1ccc(N)cc1 + [H], 397
4-chlorophenyl: CBc1ccc(Cl)cc1, [CH2]Bc1ccc(Cl)cc1 + [H], 397
propargyl: C#CCBC, C#CCB[CH2] + [H], 398
tert-butyl: CBC(C)(C)C, [CH2]BC(C)(C)C + [H], 399
carboxymethyl: CBCC(=O)O, [CH2]BCC(=O)O + [H], 399
allyl: C=CCBC, [CH2]BCC=C + [H], 399
mercapto: CBS, [CH2]BS + [H], 400
2-hydroxyethyl: CBCCO, [CH2]BCCO + [H], 401
dimethylamino: CBN(C)C, [CH2]BN(C)C + [H], 402

methyl: CCNC(=O)c1cccc(Cc2ccccc2)c1, CCNC(=O)c1cc[c]c(Cc2ccccc2)c1 + [H], 471
fluoro: O=C(NCF)c1cccc(Cc2ccccc2)c1, O=C(NCF)c1cc[c]c(Cc2ccccc2)c1 + [H], 471
bromo: O=C(NCBr)c1cccc(Cc2ccccc2)c1, O=C(NCBr)c1cc[c]c(Cc2ccccc2)c1 + [H], 472
hydroxy: O=C(NCO)c1cccc(Cc2ccccc2)c1, O=C(NCO)c1cc[c]c(Cc2ccccc2)c1 + [H], 472
H: CNC(=O)c1cccc(Cc2ccccc2)c1, CNC(=O)c1cc[c]c(Cc2ccccc2)c1 + [H], 472
chloro: O=C(NCCl)c1cccc(Cc2ccccc2)c1, O=C(NCCl)c1cc[c]c(Cc2ccccc2)c1 + [H], 472
amino: NCNC(=O)c1cccc(Cc2ccccc2)c1, NCNC(=O)c1cc[c]c(Cc2ccccc2)c1 + [H], 473
mercapto: O=C(NCS)c1cccc(Cc2ccccc2)c1, O=C(NCS)c1cc[c]c(Cc2ccccc2)c1 + [H], 474

H: COC(=O)c1cccc(Cc2ccccc2)c1, COC(=O)c1c[c]cc(Cc2ccccc2)c1 + [H], 472
methyl: CCOC(=O)c1cccc(Cc2ccccc2)c1, CCOC(=O)c1c[c]cc(Cc2ccccc2)c1 + [H], 472
amino: NCOC(=O)c1cccc(Cc2ccccc2)c1, NCOC(=O)c1c[c]cc(Cc2ccccc2)c1 + [H], 472
mercapto: O=C(OCS)c1cccc(Cc2ccccc2)c1, O=C(OCS)c1c[c]cc(Cc2ccccc2)c1 + [H], 472
hydroxy: O=C(OCO)c1cccc(Cc2ccccc2)c1, O=C(OCO)c1c[c]cc(Cc2ccccc2)c1 + [H], 472
chloro: O=C(OCCl)c1cccc(Cc2ccccc2)c1, O=C(OCCl)c1c[c]cc(Cc2ccccc2)c1 + [H], 472
fluoro: O=C(OCF)c1cccc(Cc2ccccc2)c1, O=C(OCF)c1c[c]cc(Cc2ccccc2)c1 + [H], 472
bromo: O=C(OCBr)c1cccc(Cc2ccccc2)c1, O=C(OCBr)c1c[c]cc(Cc2ccccc2)c1 + [H], 473